Tautomeric equilibria, computed (gas phase, 298.15 K, from a machine-learned potential, ±0.02 eV)

tautomer A: tautomer B, ΔH (A to B) (eV), ΔG (A to B) (eV)
CCCC(=O)Nc1ccccc1: CCCC(O)=Nc1ccccc1, 0.478, 0.472
CCCC(=O)Nc1ccccc1: CCC=C(O)Nc1ccccc1, 1.049, 1.043
CCCSCC(C)=O: CCCSC=C(C)O, 0.274, 0.284
CCCSCC(C)=O: C=C(O)CSCCC, 0.482, 0.537